Dissociation curves of [F-] (fluoride) and NC(N)=O (urea), F···H (calculated, isolated molecules, molecules kept rigid in the shapes that they have in contact, zero with the same shapes far apart, ±0.4 kJ/mol)

distance (Å): interaction energy (kJ/mol)
- 1.25: -155
- 1.45: -194
- 1.65: -203
- 1.85: -197
- 2.05: -185
- 2.35: -162
- 2.65: -138
- 3.15: -103
- 3.65: -78
- 4.65: -48
- 5.65: -32
- 7.65: -16